## Computed conformers (isolated molecules, atoms numbered as in the SMILES, hydrogens last, ±0.1 kcal/mol)

### CC(C)(C)[C@@H](C=O)/C=C\c1ccc([N+](=O)[O-])cc1

conformer	shape	ΔE (kcal/mol)
1	C1-C2-C5-C6 56°; C2-C5-C6-O7 -123°; C2-C5-C8-C9 131°; C8-C9-C10-C11 40°; C12-C13-N14-O15 178°	0.00
2	C1-C2-C5-C6 51°; C2-C5-C6-O7 97°; C2-C5-C8-C9 104°; C8-C9-C10-C11 54°; C12-C13-N14-O15 179°	1.05
3	C1-C2-C5-C6 176°; C2-C5-C6-O7 113°; C2-C5-C8-C9 121°; C8-C9-C10-C11 50°; C12-C13-N14-O15 179°	1.35
4	C1-C2-C5-C6 170°; C2-C5-C6-O7 95°; C2-C5-C8-C9 124°; C8-C9-C10-C11 -50°; C12-C13-N14-O15 1°	1.64

### CC(C)(C)[C@@H](C=O)/C=C/c1ccccc1

conformer	shape	ΔE (kcal/mol)
1	C1-C2-C5-C6 -71°; C2-C5-C6-O7 92°; C2-C5-C8-C9 103°; C8-C9-C10-C11 -17°	0.00
2	C1-C2-C5-C6 60°; C2-C5-C6-O7 9°; C2-C5-C8-C9 -97°; C8-C9-C10-C11 -167°	0.72
3	C1-C2-C5-C6 -63°; C2-C5-C6-O7 9°; C2-C5-C8-C9 -96°; C8-C9-C10-C11 -5°	0.74
4	C1-C2-C5-C6 -70°; C2-C5-C6-O7 -119°; C2-C5-C8-C9 -147°; C8-C9-C10-C11 178°	1.36
5	C1-C2-C5-C6 167°; C2-C5-C6-O7 114°; C2-C5-C8-C9 6°; C8-C9-C10-C11 -156°	5.40

### CC(C)(C)[C@@H](C=O)/C=C\c1ccccc1

conformer	shape	ΔE (kcal/mol)
1	C1-C2-C5-C6 -65°; C2-C5-C6-O7 -118°; C2-C5-C8-C9 129°; C8-C9-C10-C11 42°	0.00
2	C1-C2-C5-C6 -71°; C2-C5-C6-O7 94°; C2-C5-C8-C9 102°; C8-C9-C10-C11 -126°	0.94
3	C1-C2-C5-C6 51°; C2-C5-C6-O7 92°; C2-C5-C8-C9 123°; C8-C9-C10-C11 -45°	1.65
4	C1-C2-C5-C6 -70°; C2-C5-C6-O7 93°; C2-C5-C8-C9 125°; C8-C9-C10-C11 -54°	1.66

### CC(C)(C)[C@@H](C=O)/C=C/c1ccco1

conformer	shape	ΔE (kcal/mol)
1	C1-C2-C5-C6 50°; C2-C5-C6-O7 92°; C2-C5-C8-C9 105°; C8-C9-C10-C11 -179°	0.00
2	C1-C2-C5-C6 -71°; C2-C5-C6-O7 92°; C2-C5-C8-C9 106°; C8-C9-C10-C11 2°	0.99
3	C1-C2-C5-C6 -67°; C2-C5-C6-O7 84°; C2-C5-C8-C9 -97°; C8-C9-C10-C11 -180°	1.32
4	C1-C2-C5-C6 -58°; C2-C5-C6-O7 -95°; C2-C5-C8-C9 -84°; C8-C9-C10-C11 180°	1.41